Geometry of OB(O)[C@H](Cc1ncn[nH]1)c1ccsc1Cl, C8H9BClN3O2S (computed, isolated molecules, Å, at the energy minimum):

25
OB(O)[C@H](Cc1ncn[nH]1)c1ccsc1Cl
N 2.671 -0.564 -1.824
H 2.891 -0.684 0.213
H 1.764 0.188 -3.555
C -0.664 -0.731 0.947
C 1.437 0.694 -0.468
C -0.949 -1.471 -0.244
O -2.912 1.647 0.718
B -1.694 1.471 0.130
H 1.495 0.897 1.628
C 1.823 0.199 -2.481
O -1.515 1.886 -1.144
C -0.888 -2.822 -0.072
S -0.484 -3.244 1.538
H -1.192 -1.002 -1.187
C 0.870 1.231 0.798
H -0.632 1.693 -1.514
N 2.405 -0.229 -0.539
H -3.535 2.046 0.107
H -0.830 1.042 2.073
H 0.918 2.320 0.768
N 1.042 0.991 -1.697
C -0.393 -1.588 1.979
C -0.587 0.769 1.044
Cl 0.022 -1.145 3.582
H -1.063 -3.594 -0.802

Rotational constants (GHz): 0.536, 0.371, 0.298